Geometry and vibrations (calculated, isolated molecules, Å, at the energy minimum)

CC[C@H]1CCC[C@H](C(=O)Cc2cccc(Cl)c2)C1, C16H21ClO

39
C16H21ClO
C 0.326 0.959 -1.617
C -3.780 -1.946 -1.187
H -1.456 1.826 0.276
C -0.472 0.215 1.334
H 3.574 0.484 2.295
C 2.008 0.004 0.910
C 1.986 1.379 0.241
H -0.762 -1.485 -2.676
H -1.253 0.154 2.093
C 3.566 -1.660 2.076
H -3.462 1.429 -1.068
H -4.472 -2.720 -0.893
H 1.826 -0.749 0.136
C -4.074 -0.616 -0.927
H -0.713 -0.537 0.576
H 4.591 -1.817 2.409
H 4.137 -0.083 0.737
C 0.629 1.743 -0.352
H 2.242 2.134 0.992
C -2.001 0.093 -1.921
C -1.698 -1.242 -2.193
H 3.343 -2.412 1.318
C -1.025 1.188 -2.287
C -2.583 -2.249 -1.828
H -2.340 -3.280 -2.039
H 0.646 2.789 -0.682
H 2.913 -1.840 2.928
O 1.119 0.189 -2.115
C 0.890 -0.099 1.945
Cl -5.554 -0.210 -0.123
H -1.436 2.158 -2.012
C 3.386 -0.257 1.511
H 2.752 1.418 -0.534
H -0.845 1.176 -3.362
H 0.873 -1.096 2.386
C -0.478 1.602 0.702
C -3.201 0.403 -1.288
H 1.094 0.607 2.759
H -0.296 2.349 1.479

Frequencies (harmonic, cm-1): 19, 30, 44, 68, 105, 111, 127, 176, 190, 206, 216, 236, 251, 290, 327, 343, 374, 403, 422, 433, 443, 446, 483, 507, 544, 552, 653, 682, 699, 710, 766, 793, 803, 823, 862, 877, 889, 902, 908, 926, 934, 948, 956, 996, 1001, 1016, 1034, 1059, 1064, 1089, 1099, 1107, 1124, 1128, 1141, 1144, 1182, 1186, 1217, 1226, 1228, 1257, 1282, 1291, 1299, 1319, 1324, 1333, 1337, 1350, 1370, 1378, 1384, 1390, 1405, 1413, 1417, 1464, 1475, 1481, 1490, 1494, 1496, 1505, 1509, 1514, 1516, 1622, 1644, 1755, 2995, 2997, 3011, 3014, 3021, 3032, 3035, 3037, 3057, 3059, 3076, 3080, 3086, 3092, 3109, 3116, 3118, 3190, 3191, 3204, 3217
Zero-point energy: 9.160 eV
Entropy at 298.15 K (vibrations below 60 cm^-1 counted as 60): 554.9 J/(mol K)
Rotational constants (GHz): 0.656, 0.198, 0.189

CC[C@H]1CCC[C@@H](C(=O)Cc2cccc(Cl)c2)C1, C16H21ClO

39
C16H21ClO
H 1.099 -0.957 -4.771
H -1.913 0.311 3.733
C 2.084 2.034 2.045
C 0.584 -1.450 -3.960
C -1.152 -1.447 -2.280
C 0.993 -2.718 -3.559
H -0.839 -0.837 2.951
H -1.250 -3.223 -1.063
H 2.843 2.110 0.007
H 0.880 1.112 -0.288
C -0.050 1.161 3.041
H -0.581 -0.759 0.390
H -2.761 -0.323 1.478
H 1.682 3.050 2.009
Cl 0.812 -4.913 -1.997
C -1.216 0.189 2.903
C -0.744 -2.714 -1.872
C 0.320 -3.335 -2.515
H 2.505 1.905 3.046
C -0.478 -0.817 -3.327
C 3.193 1.881 1.013
H -0.437 2.186 3.072
C -0.966 0.266 0.403
H 4.024 2.551 1.231
C -1.943 0.395 1.580
H -2.740 -1.399 -0.845
H -0.189 2.261 0.495
O -1.891 1.606 -1.350
H -2.385 1.395 1.552
H -3.038 -0.409 -2.292
H 1.352 0.031 1.890
C 0.933 1.046 1.878
H -0.786 0.173 -3.637
C -2.283 -0.733 -1.579
H 0.473 0.991 3.984
H 1.817 -3.221 -4.042
C -1.729 0.499 -0.883
C 0.198 1.240 0.554
H 3.580 0.861 1.008

Frequencies (harmonic, cm-1): 6, 15, 23, 75, 82, 95, 125, 141, 177, 196, 211, 232, 241, 268, 320, 337, 371, 376, 421, 426, 443, 457, 464, 502, 529, 558, 616, 690, 697, 756, 775, 800, 807, 833, 874, 879, 894, 903, 912, 925, 936, 949, 968, 994, 998, 1016, 1033, 1060, 1071, 1090, 1099, 1106, 1123, 1132, 1134, 1171, 1184, 1186, 1216, 1227, 1238, 1268, 1288, 1296, 1306, 1310, 1319, 1324, 1337, 1339, 1372, 1377, 1384, 1391, 1405, 1413, 1418, 1462, 1478, 1485, 1489, 1494, 1495, 1506, 1509, 1514, 1516, 1622, 1644, 1764, 2980, 3010, 3013, 3018, 3021, 3024, 3033, 3037, 3055, 3056, 3066, 3070, 3079, 3084, 3109, 3120, 3121, 3184, 3193, 3200, 3217
Zero-point energy: 9.150 eV
Entropy at 298.15 K (vibrations below 60 cm^-1 counted as 60): 563.5 J/(mol K)
Rotational constants (GHz): 0.492, 0.199, 0.185

COC(CC(=O)O)(C[S@](C)=O)OC, C7H14O5S

27
C7H14O5S
H 2.485 0.128 1.325
C -0.050 3.314 1.115
O -2.326 0.833 -1.617
H 0.236 4.306 0.775
C 0.178 -0.597 -0.108
H 0.389 3.113 2.091
H -1.207 0.843 0.723
H -0.161 -1.593 -1.963
C -0.392 -0.625 -1.530
H -0.531 -3.553 1.079
H 0.114 0.143 -2.111
C -1.895 -0.432 -1.571
H 0.272 0.605 1.671
S 0.603 2.157 -0.086
C -0.346 -2.910 0.224
O -0.153 2.422 -1.352
H 1.915 -1.539 1.591
C 2.352 -0.854 0.866
H 3.323 -1.223 0.552
H -1.133 -3.050 -0.516
O -0.364 -1.577 0.730
H -1.570 1.460 -1.622
H 0.627 -3.151 -0.205
O -2.667 -1.355 -1.552
O 1.563 -0.776 -0.311
H -1.134 3.222 1.141
C -0.130 0.690 0.661

Frequencies (harmonic, cm-1): 45, 87, 96, 116, 121, 144, 165, 172, 198, 216, 237, 245, 259, 287, 309, 356, 375, 381, 426, 490, 542, 618, 642, 707, 717, 757, 816, 859, 903, 912, 930, 958, 975, 1022, 1035, 1066, 1103, 1134, 1147, 1183, 1191, 1215, 1226, 1236, 1271, 1309, 1326, 1343, 1358, 1429, 1446, 1458, 1468, 1474, 1478, 1493, 1505, 1511, 1520, 1534, 1823, 3022, 3039, 3046, 3066, 3099, 3102, 3122, 3131, 3152, 3153, 3153, 3160, 3161, 3403
Zero-point energy: 5.962 eV
Entropy at 298.15 K (vibrations below 60 cm^-1 counted as 60): 502.9 J/(mol K)
Rotational constants (GHz): 0.866, 0.647, 0.436

C#C[C@H]1CCC[C@H](C)N1, C8H13N

22
C8H13N
H 2.808 -1.459 0.559
H 2.419 -0.451 1.953
C -1.804 -0.032 -0.507
H -0.059 -2.176 -0.214
C -0.652 2.102 0.011
C -1.162 0.836 0.576
H -0.319 0.270 -2.028
H -2.301 -0.863 -0.004
C -0.205 3.129 -0.439
C -0.751 -0.565 -1.470
C 0.948 -0.388 0.369
N -0.129 0.054 1.257
H -1.214 -1.232 -2.197
C 0.350 -1.287 -0.703
H -1.919 1.088 1.320
H 1.419 0.471 -0.132
C 1.995 -1.110 1.194
H -2.560 0.549 -1.036
H 1.140 -1.614 -1.381
H 1.548 -1.968 1.697
H 0.181 4.036 -0.834
H 0.265 0.609 2.007

Frequencies (harmonic, cm-1): 106, 112, 193, 232, 258, 308, 316, 394, 412, 480, 508, 574, 641, 654, 687, 772, 806, 840, 877, 900, 941, 990, 1002, 1015, 1077, 1111, 1137, 1156, 1167, 1214, 1248, 1298, 1313, 1351, 1358, 1372, 1388, 1394, 1404, 1417, 1475, 1484, 1487, 1501, 1506, 1512, 2156, 2950, 3027, 3034, 3036, 3047, 3064, 3080, 3088, 3104, 3108, 3122, 3460, 3515
Zero-point energy: 5.342 eV
Entropy at 298.15 K (vibrations below 60 cm^-1 counted as 60): 380.7 J/(mol K)
Rotational constants (GHz): 2.275, 1.401, 1.122

COC[C@H](C)O/N=C\c1nsc(CNO)n1, C8H14N4O3S

30
C8H14N4O3S
H 1.547 1.702 2.480
H -2.460 2.001 -2.482
H -0.108 -1.404 0.233
N -1.276 2.056 -0.880
N -0.992 -0.912 -1.475
H 2.424 -1.079 1.594
H -1.028 -3.947 -0.835
H -0.007 -3.864 -2.269
C -0.844 2.731 1.909
H 1.310 -2.234 -1.107
N 0.742 -2.908 -0.600
H -1.592 3.302 1.365
N -2.705 -0.515 -2.973
C 2.965 -0.175 1.305
C -1.199 -2.120 -1.925
H 3.466 0.245 2.183
H 0.681 2.857 0.380
O 2.091 0.769 0.721
S -2.459 -2.136 -3.090
H 0.555 0.305 2.021
H -1.347 1.963 2.496
C -1.856 -0.041 -2.079
C -0.391 -3.289 -1.425
H 3.713 -0.424 0.557
O -0.561 1.270 -0.012
C 0.129 2.099 0.937
O 0.288 -2.228 0.567
C 1.099 1.174 1.629
H -0.319 3.403 2.587
C -1.868 1.398 -1.809

Frequencies (harmonic, cm-1): 19, 27, 45, 65, 78, 110, 121, 142, 152, 189, 215, 228, 240, 248, 269, 301, 319, 354, 395, 470, 488, 499, 518, 556, 599, 620, 689, 746, 758, 810, 844, 854, 895, 913, 935, 943, 958, 996, 1024, 1024, 1072, 1124, 1137, 1145, 1155, 1161, 1185, 1201, 1244, 1286, 1291, 1326, 1341, 1366, 1378, 1382, 1412, 1433, 1439, 1448, 1457, 1483, 1497, 1502, 1509, 1512, 1517, 1524, 1528, 1654, 2978, 2998, 3016, 3045, 3058, 3068, 3073, 3107, 3123, 3137, 3143, 3211, 3459, 3602
Zero-point energy: 6.471 eV
Entropy at 298.15 K (vibrations below 60 cm^-1 counted as 60): 553.0 J/(mol K)
Rotational constants (GHz): 0.650, 0.339, 0.239

CC(=O)SCc1ccc(C(F)(F)F)cc1, C10H9F3OS

24
C10H9F3OS
H -0.557 1.375 1.251
H -4.613 1.228 -1.838
O -2.510 1.759 -0.355
H -3.662 0.315 -3.042
C -2.535 1.173 -1.410
F 3.469 -2.517 2.213
C 2.213 -2.144 2.482
H 0.939 2.032 -2.012
C -3.777 0.550 -1.987
H 2.072 -0.204 -1.730
F 1.468 -3.260 2.478
S -1.099 0.941 -2.427
C 1.690 -0.213 -0.718
C 1.704 -1.133 1.499
H 2.964 -1.824 -0.095
C 0.157 1.675 -1.344
H -0.312 2.525 -0.854
C 0.216 0.677 0.962
F 2.196 -1.675 3.735
C 2.192 -1.128 0.197
C 0.700 0.696 -0.345
H -3.977 -0.371 -1.440
C 0.716 -0.234 1.883
H 0.345 -0.241 2.898

Frequencies (harmonic, cm-1): 5, 19, 41, 56, 73, 93, 143, 160, 213, 240, 326, 337, 360, 408, 416, 425, 491, 513, 538, 584, 598, 627, 634, 645, 714, 767, 769, 838, 855, 865, 878, 978, 991, 996, 1026, 1039, 1091, 1126, 1149, 1177, 1181, 1207, 1207, 1234, 1279, 1336, 1352, 1358, 1395, 1450, 1459, 1476, 1484, 1559, 1630, 1668, 1746, 3054, 3076, 3137, 3139, 3157, 3178, 3200, 3211, 3214
Zero-point energy: 4.686 eV
Entropy at 298.15 K (vibrations below 60 cm^-1 counted as 60): 513.1 J/(mol K)
Rotational constants (GHz): 1.251, 0.226, 0.215